Reaction energies, computed (isolated molecules, 298.15 K, from a machine-learned potential, ±0.03 eV):

reaction: heat of reaction (eV)
- C=C(C)C(O)C=CC(=O)S + BrBr = C=C(C)C(O)C(Br)C(Br)C(=O)S: -0.962
- C=C(C)C(O)C=CC(=O)S + C=CC=C = C=C(C)C(O)C1CC=CCC1C(=O)S: -1.664
- COC(=O)C1CCC(C(F)(F)F)C1 + ClCl = COC(=O)C1CC(C(F)(F)F)CC1Cl + Cl: -1.312
- COC(=O)C1CCC(C(F)(F)F)C1 + C = COC(=O)C1CCC(C)C1 + FC(F)F: 0.458